# Isomers, computed (gas phase, 298.15 K)

## C8H11ClO (±0.009 eV)

isomer: enthalpy above the lowest of these (eV)
- C=C(C)[C@@H]1CC[C@@H](Cl)C1=O: 0.023
- C=C(C)[C@@H]1CC[C@H](Cl)C1=O: 0.000

## C9H9N (±0.02 eV)

- NC#CCc1ccccc1: 0.786
- C#Cc1ccccc1CN: 0.625
- C=C/C=C/c1ccncc1: 0.000

## C13H17NO (±0.011 eV)

- CC(C)c1cccc(/C=C\CC(N)=O)c1: 0.050
- CC(C)c1cccc(/C=C/CC(N)=O)c1: 0.000

## C12H12BrClN2O4 (±0.013 eV)

- COC(=O)c1cc(/C(Br)=N\O)c(C(C)=O)c(CN)c1Cl: 0.151
- COC(=O)c1cc(/C(Br)=N/O)c(C(C)=O)c(CN)c1Cl: 0.000